## Reaction enthalpies from bond strengths, calculated (isolated molecules, 298.15 K, bond dissociation enthalpies in kJ/mol, machine-learned potential, ±2 kJ/mol)

Nc1ncc(F)s1 + ClCl -> NCl + Fc1cnc(Cl)s1; broken N-C in Nc1ncc(F)s1 437, Cl-Cl in ClCl 242; formed N-Cl in NCl 256, C-Cl in Fc1cnc(Cl)s1 385; ΔH 679 - 641 = 38 kJ/mol

Nc1nccnc1Cl + O -> ONc1nccnc1Cl + [H][H]; broken N-H in Nc1nccnc1Cl 411, O-H in O 496; formed N-O in ONc1nccnc1Cl 226, H-H in [H][H] 435; ΔH 907 - 661 = 246 kJ/mol

Nc1ncnc(NO)n1 + ClCl -> ONc1ncnc(Cl)n1 + NCl; broken C-N in Nc1ncnc(NO)n1 479, Cl-Cl in ClCl 242; formed C-Cl in ONc1ncnc(Cl)n1 390, N-Cl in NCl 256; ΔH 721 - 646 = 75 kJ/mol